Conformers (computed, isolated molecules, atoms numbered as in the SMILES, hydrogens last, machine-learned potential, ±0.4 kJ/mol):

**COC/C=C/OCOC(C)=O**

conformer: shape, ΔE (kJ/mol)
1: C1-O2-C3-C4 -70°; O2-C3-C4-C5 114°; C4-C5-O6-C7 155°; C5-O6-C7-O8 -80°; O6-C7-O8-C9 95°, 0.00
2: C1-O2-C3-C4 178°; O2-C3-C4-C5 118°; C4-C5-O6-C7 -8°; C5-O6-C7-O8 71°; O6-C7-O8-C9 82°, 0.67
3: C1-O2-C3-C4 70°; O2-C3-C4-C5 -117°; C4-C5-O6-C7 164°; C5-O6-C7-O8 -82°; O6-C7-O8-C9 97°, 1.28
4: C1-O2-C3-C4 70°; O2-C3-C4-C5 -117°; C4-C5-O6-C7 -169°; C5-O6-C7-O8 67°; O6-C7-O8-C9 82°, 3.11
5: C1-O2-C3-C4 70°; O2-C3-C4-C5 -117°; C4-C5-O6-C7 -3°; C5-O6-C7-O8 -179°; O6-C7-O8-C9 83°, 4.60

**COC/C=C\OCOC(C)=O**

1: C1-O2-C3-C4 178°; O2-C3-C4-C5 132°; C4-C5-O6-C7 -157°; C5-O6-C7-O8 67°; O6-C7-O8-C9 80°, 0.00
2: C1-O2-C3-C4 179°; O2-C3-C4-C5 137°; C4-C5-O6-C7 176°; C5-O6-C7-O8 -86°; O6-C7-O8-C9 98°, 0.87
3: C1-O2-C3-C4 180°; O2-C3-C4-C5 -134°; C4-C5-O6-C7 -177°; C5-O6-C7-O8 72°; O6-C7-O8-C9 82°, 1.59
4: C1-O2-C3-C4 -72°; O2-C3-C4-C5 111°; C4-C5-O6-C7 169°; C5-O6-C7-O8 -74°; O6-C7-O8-C9 -177°, 3.65
5: C1-O2-C3-C4 179°; O2-C3-C4-C5 138°; C4-C5-O6-C7 -164°; C5-O6-C7-O8 74°; O6-C7-O8-C9 178°, 4.93

**COC/C=C/OCc1ccc(C)cc1**

1: C1-O2-C3-C4 -64°; O2-C3-C4-C5 121°; C4-C5-O6-C7 4°; C5-O6-C7-C8 70°; O6-C7-C8-C9 -142°, 0.00
2: C1-O2-C3-C4 71°; O2-C3-C4-C5 -116°; C4-C5-O6-C7 -3°; C5-O6-C7-C8 74°; O6-C7-C8-C9 39°, 2.08
3: C1-O2-C3-C4 -71°; O2-C3-C4-C5 116°; C4-C5-O6-C7 0°; C5-O6-C7-C8 -178°; O6-C7-C8-C9 72°, 2.14
4: C1-O2-C3-C4 -178°; O2-C3-C4-C5 -116°; C4-C5-O6-C7 -2°; C5-O6-C7-C8 -179°; O6-C7-C8-C9 -120°, 3.72
5: C1-O2-C3-C4 -178°; O2-C3-C4-C5 0°; C4-C5-O6-C7 -3°; C5-O6-C7-C8 74°; O6-C7-C8-C9 -150°, 6.76

**COC/C=C\OCc1cccs1**

1: C1-O2-C3-C4 71°; O2-C3-C4-C5 -117°; C4-C5-O6-C7 144°; C5-O6-C7-C8 -75°; O6-C7-C8-C9 -83°, 0.00
2: C1-O2-C3-C4 71°; O2-C3-C4-C5 -106°; C4-C5-O6-C7 -155°; C5-O6-C7-C8 69°; O6-C7-C8-C9 -121°, 1.97
3: C1-O2-C3-C4 178°; O2-C3-C4-C5 122°; C4-C5-O6-C7 157°; C5-O6-C7-C8 -68°; O6-C7-C8-C9 122°, 4.81
4: C1-O2-C3-C4 71°; O2-C3-C4-C5 -110°; C4-C5-O6-C7 177°; C5-O6-C7-C8 66°; O6-C7-C8-C9 50°, 5.50

**COCCO/C=C/C(=O)OC**

1: C1-O2-C3-C4 180°; O2-C3-C4-O5 -180°; C3-C4-O5-C6 180°; C4-O5-C6-C7 0°; C6-C7-C8-O9 0°, 0.00
2: C1-O2-C3-C4 -176°; O2-C3-C4-O5 73°; C3-C4-O5-C6 -179°; C4-O5-C6-C7 0°; C6-C7-C8-O9 1°, 0.14
3: C1-O2-C3-C4 176°; O2-C3-C4-O5 -73°; C3-C4-O5-C6 179°; C4-O5-C6-C7 0°; C6-C7-C8-O9 -180°, 2.56
4: C1-O2-C3-C4 174°; O2-C3-C4-O5 -72°; C3-C4-O5-C6 82°; C4-O5-C6-C7 -176°; C6-C7-C8-O9 -1°, 3.65
5: C1-O2-C3-C4 84°; O2-C3-C4-O5 180°; C3-C4-O5-C6 -179°; C4-O5-C6-C7 0°; C6-C7-C8-O9 0°, 5.83

**COCCO/C=C\C(=O)OC**

1: C1-O2-C3-C4 173°; O2-C3-C4-O5 -71°; C3-C4-O5-C6 85°; C4-O5-C6-C7 -173°; C6-C7-C8-O9 2°, 0.00
2: C1-O2-C3-C4 -180°; O2-C3-C4-O5 179°; C3-C4-O5-C6 175°; C4-O5-C6-C7 177°; C6-C7-C8-O9 1°, 5.33
3: C1-O2-C3-C4 -179°; O2-C3-C4-O5 178°; C3-C4-O5-C6 83°; C4-O5-C6-C7 -171°; C6-C7-C8-O9 -179°, 7.57
4: C1-O2-C3-C4 -174°; O2-C3-C4-O5 73°; C3-C4-O5-C6 -172°; C4-O5-C6-C7 -177°; C6-C7-C8-O9 -179°, 8.10